**Conformers (calculated, gas phase, atoms numbered as in the SMILES, hydrogens last, from a machine-learned potential, ±0.004 eV)**

C#Cc1[nH]nc2c(C(=O)O[C@H]3C[C@H]3CN)nncc12

conformer	shape	energy above the lowest (eV)
1	C6-C7-C8-O9 152°; C7-C8-O10-C11 179°; C8-O10-C11-C12 110°; C12-C13-C14-N15 146°; C13-C14-N15-H28 54°	0.000
2	C6-C7-C8-O9 135°; C7-C8-O10-C11 177°; C8-O10-C11-C12 -155°; C12-C13-C14-N15 160°; C13-C14-N15-H28 67°	0.023
3	C6-C7-C8-O9 1°; C7-C8-O10-C11 -178°; C8-O10-C11-C12 93°; C12-C13-C14-N15 145°; C13-C14-N15-H28 171°	0.036
4	C6-C7-C8-O9 -143°; C7-C8-O10-C11 179°; C8-O10-C11-C12 97°; C12-C13-C14-N15 11°; C13-C14-N15-H28 61°; hydrogen bond N15-H···N5 2.20 Å	0.054
5	C6-C7-C8-O9 -179°; C7-C8-O10-C11 -180°; C8-O10-C11-C12 -155°; C12-C13-C14-N15 165°; C13-C14-N15-H28 -60°	0.073

C#Cc1[nH]nc2c(C(=O)O[C@H]3C[C@@H]3CN)nncc12

conformer	shape	energy above the lowest (eV)
1	C6-C7-C8-O9 33°; C7-C8-O10-C11 179°; C8-O10-C11-C12 -156°; C12-C13-C14-N15 -157°; C13-C14-N15-H28 53°	0.000
2	C6-C7-C8-O9 -4°; C7-C8-O10-C11 177°; C8-O10-C11-C12 -154°; C12-C13-C14-N15 -151°; C13-C14-N15-H28 -70°	0.001
3	C6-C7-C8-O9 135°; C7-C8-O10-C11 177°; C8-O10-C11-C12 -156°; C12-C13-C14-N15 -157°; C13-C14-N15-H28 54°	0.008
4	C6-C7-C8-O9 133°; C7-C8-O10-C11 177°; C8-O10-C11-C12 -154°; C12-C13-C14-N15 -152°; C13-C14-N15-H28 -69°	0.011
5	C6-C7-C8-O9 -33°; C7-C8-O10-C11 174°; C8-O10-C11-C12 -156°; C12-C13-C14-N15 85°; C13-C14-N15-H28 -179°	0.056

C=C(O)c1n[nH]cc1O

conformer	shape	energy above the lowest (eV)
1	C1-C2-O3-H12 1°; C1-C2-C4-N5 1°; C7-C8-O9-H15 180°	0.000
2	C1-C2-O3-H12 176°; C1-C2-C4-N5 -163°; C7-C8-O9-H15 -159°; hydrogen bond O3-H···N5 2.13 Å	0.000
3	C1-C2-O3-H12 -179°; C1-C2-C4-N5 180°; C7-C8-O9-H15 1°; hydrogen bond O3-H···N5 2.07 Å	0.040
4	C1-C2-O3-H12 -133°; C1-C2-C4-N5 32°; C7-C8-O9-H15 -176°	0.162
5	C1-C2-O3-H12 -180°; C1-C2-C4-N5 0°; C7-C8-O9-H15 -1°	0.176

O=C(CCl)OC(=O)Cc1ccncc1

conformer	shape	energy above the lowest (eV)
1	O1-C2-C3-Cl4 -135°; O1-C2-O5-C6 -142°; C2-O5-C6-O7 17°; O5-C6-C8-C9 73°; C6-C8-C9-C10 -87°	0.000
2	O1-C2-C3-Cl4 -1°; O1-C2-O5-C6 -22°; C2-O5-C6-O7 143°; O5-C6-C8-C9 -43°; C6-C8-C9-C10 -66°	0.011
3	O1-C2-C3-Cl4 -138°; O1-C2-O5-C6 -142°; C2-O5-C6-O7 21°; O5-C6-C8-C9 -173°; C6-C8-C9-C10 118°	0.021
4	O1-C2-C3-Cl4 -138°; O1-C2-O5-C6 -140°; C2-O5-C6-O7 19°; O5-C6-C8-C9 -176°; C6-C8-C9-C10 -91°	0.025
5	O1-C2-C3-Cl4 -122°; O1-C2-O5-C6 -15°; C2-O5-C6-O7 137°; O5-C6-C8-C9 -38°; C6-C8-C9-C10 -64°	0.068

CN(C)[C@H](O)C(=O)OCCc1ccccc1

conformer	shape	energy above the lowest (eV)
1	C1-N2-C4-O5 59°; N2-C4-O5-H24 -109°; N2-C4-C6-O7 114°; C4-C6-O8-C9 180°; C6-O8-C9-C10 82°; hydrogen bond O5-H···O7 2.05 Å	0.000
2	C1-N2-C4-O5 72°; N2-C4-O5-H24 -115°; N2-C4-C6-O7 110°; C4-C6-O8-C9 178°; C6-O8-C9-C10 -135°; hydrogen bond O5-H···O7 2.03 Å	0.047
3	C1-N2-C4-O5 -159°; N2-C4-O5-H24 -111°; N2-C4-C6-O7 106°; C4-C6-O8-C9 177°; C6-O8-C9-C10 82°; hydrogen bond O5-H···O7 2.05 Å	0.072
4	C1-N2-C4-O5 60°; N2-C4-O5-H24 -87°; N2-C4-C6-O7 -77°; C4-C6-O8-C9 -174°; C6-O8-C9-C10 164°	0.082
5	C1-N2-C4-O5 -64°; N2-C4-O5-H24 -71°; N2-C4-C6-O7 80°; C4-C6-O8-C9 180°; C6-O8-C9-C10 -81°	0.091

C=C[C@H]1CC[C@@H]1C1CC1

conformer	shape	energy above the lowest (eV)
1	C1-C2-C3-C4 131°; C5-C6-C7-C8 96°	0.000
2	C1-C2-C3-C4 -116°; C5-C6-C7-C8 -66°	0.032
3	C1-C2-C3-C4 -51°; C5-C6-C7-C8 163°	0.082
4	C1-C2-C3-C4 -50°; C5-C6-C7-C8 35°	0.102